# Electron affinities of radicals, calculated (isolated molecules, 298.15 K, ±2 kJ/mol)

radical: anion, electron affinity (kJ/mol)
- [O]CC1CC2CCCC1C2: [O-]CC1CC2CCCC1C2, 191
- [O]CCC1CC2CCCC1C2: [O-]CCC1CC2CCCC1C2, 193